Bonds broken and formed, calculated (isolated molecules, 298.15 K, bond dissociation enthalpies in kcal/mol, ±0.6 kcal/mol)

COC(=O)CC=Cc1cccc(F)c1 + C → COC(C)=O + CC=Cc1cccc(F)c1; broken C-C in COC(=O)CC=Cc1cccc(F)c1 74.0, C-H in C 104.7; formed C-C in COC(C)=O 94.5, C-H in CC=Cc1cccc(F)c1 82.9; ΔH 178.7 - 177.4 = 1.3 kcal/mol

CC#CC(O)(O)CCF + ClCl → FCCl + CC#CC(O)(O)CCl; broken C-C in CC#CC(O)(O)CCF 94.9, Cl-Cl in ClCl 57.8; formed C-Cl in FCCl 84.9, C-Cl in CC#CC(O)(O)CCl 86.0; ΔH 152.7 - 170.9 = -18.2 kcal/mol